Proton affinities, calculated (gas phase, 298.15 K, from a machine-learned potential, ±0.5 kcal/mol):

**CC(=O)c1cccc(C(=O)NCCO)c1**

ion formed	atom	proton affinity (kcal/mol)
CC(=O)c1cccc(C(=[OH+])NCCO)c1	O	222.1
CC(=[OH+])c1cccc(C(=O)NCCO)c1	O	204.9

**CN(CN)C(=O)CC=O**

ion formed	atom	proton affinity (kcal/mol)
CN(C[NH3+])C(=O)CC=O	N	223.7